# Enthalpies of homolysis, calculated (gas phase, 298.15 K, from a machine-learned potential, ±0.02 eV)

## Brc1ccon1

bond,radicals formed,enthalpy of homolysis (eV)
C-Br,[Br] + [c]1ccon1,3.603
C-H,Brc1[c]con1 + [H],5.322
C-H,Brc1c[c]on1 + [H],5.146

## N#Cc1ccc(CN)nn1

bond,radicals formed,enthalpy of homolysis (eV)
C-C,[C]#N + NCc1cc[c]nn1,5.476
C-C,N#Cc1cc[c]nn1 + [CH2]N,4.161
C-N,[CH2]c1ccc(C#N)nn1 + [NH2],3.269
C-H,N#Cc1[c]cc(CN)nn1 + [H],4.876
C-H,N#Cc1c[c]c(CN)nn1 + [H],4.876
C-H,N#Cc1ccc([CH]N)nn1 + [H],3.411
N-H,N#Cc1ccc(C[NH])nn1 + [H],4.328

## CSCC(C)NC(C)=O

bond,radicals formed,enthalpy of homolysis (eV)
C-S,[CH3] + CC(=O)NC(C)C[S],3.163
C-S,C[S] + [CH2]C(C)NC(C)=O,3.219
C-C,[CH2]SC + C[CH]NC(C)=O,3.328
C-C,CSC[CH]NC(C)=O + [CH3],3.560
C-N,C[CH]CSC + CC([NH])=O,4.130
C-N,CSCC(C)[NH] + C[C]=O,4.199
C-C,CSCC(C)N[C]=O + [CH3],3.831
C-H,[CH2]SCC(C)NC(C)=O + [H],4.076
C-H,CS[CH]C(C)NC(C)=O + [H],4.067
C-H,CSC[C](C)NC(C)=O + [H],4.024
C-H,[CH2]C(CSC)NC(C)=O + [H],4.431
N-H,CSCC(C)[N]C(C)=O + [H],4.605
C-H,[CH2]C(=O)NC(C)CSC + [H],4.262